## Geometry (calculated, gas phase, Å, at the energy minimum)

### CCc1ccc(CF)cc1, C9H11F

Rotational constants (GHz): 4.009, 0.642, 0.597

21
CCc1ccc(CF)cc1
H 1.87 0.01 2.36
H -2.82 0.49 -2.66
C -1.38 -0.68 -0.72
C -1.53 0.68 -0.96
H -2.04 -1.38 -1.21
C -0.38 -1.14 0.13
H 0.99 1.82 1.01
H 2.57 -1.94 0.11
F -3.81 1.30 -1.12
C -0.67 1.57 -0.33
H 3.62 -1.52 1.47
H 1.24 -1.62 2.21
H 3.20 -0.30 0.26
C 0.33 1.11 0.52
C 2.82 -1.16 0.82
C -2.63 1.18 -1.85
H -0.78 2.64 -0.50
C 1.60 -0.76 1.64
C 0.48 -0.25 0.76
H -2.39 2.17 -2.25
H -0.28 -2.21 0.31

### CCc1ccc(CN)cc1, C9H13N

Rotational constants (GHz): 3.943, 0.657, 0.611

23
CCc1ccc(CN)cc1
H 1.71 -2.10 -2.38
H -0.60 1.52 3.60
H 0.56 -1.20 -3.36
H -1.67 2.34 2.70
H 1.51 0.01 2.08
C 0.23 2.41 1.96
H 0.59 -2.96 -3.43
H -1.55 0.26 -1.78
C -0.73 1.30 -0.09
H 0.07 3.34 1.42
C -0.32 -2.16 -1.62
N -0.73 2.38 3.07
C 0.12 1.25 1.00
C 0.70 -2.11 -2.77
C 0.83 0.07 1.24
C 0.68 -1.03 0.40
H 1.24 -1.94 0.60
H -1.33 -2.18 -2.03
C -0.89 0.20 -0.93
H -1.28 2.21 -0.30
H -0.18 -3.08 -1.06
H 1.23 2.45 2.38
C -0.19 -0.98 -0.69

### CCc1ccc(CO)cc1, C9H12O

Rotational constants (GHz): 3.929, 0.660, 0.604

22
CCc1ccc(CO)cc1
H -2.33 -0.57 -1.06
C -1.00 0.65 0.12
C -0.29 -1.21 -1.25
C 1.02 -0.96 -0.86
H 0.67 2.33 3.65
H -0.04 2.85 1.31
H 2.34 0.26 0.31
C 0.45 1.53 2.95
O -1.45 -1.94 -3.27
H 1.64 2.34 1.35
H -1.80 1.28 0.49
H -0.57 1.20 3.13
H 1.11 0.69 3.16
H -1.02 -1.19 -3.69
H 0.30 -2.80 -2.55
C -1.30 -0.39 -0.75
H 1.82 -1.59 -1.24
C 0.62 1.99 1.50
H -1.19 -3.11 -1.67
C 0.31 0.90 0.52
C 1.32 0.08 0.02
C -0.62 -2.34 -2.18

### CCc1ccc(N(C)C)cc1, C10H15N

Rotational constants (GHz): 3.021, 0.563, 0.499

26
CCc1ccc(N(C)C)cc1
H 1.24 4.04 1.22
H 1.78 2.49 1.91
C -0.07 0.39 1.20
C -0.79 -3.14 -0.06
H -2.48 -2.83 -1.38
H -2.88 -2.75 0.33
C 0.12 -1.05 -1.15
H 0.07 2.98 1.99
H -0.15 0.91 2.14
H 1.73 3.95 -0.84
N 0.70 2.40 0.07
C 1.53 2.90 -1.01
H 2.49 2.37 -1.09
H -0.19 -3.68 -0.80
H 1.01 2.81 -1.96
C 0.48 0.29 -1.13
H -2.58 -4.32 -0.44
C 0.97 3.00 1.36
C -0.43 -0.95 1.16
H 0.21 -1.60 -2.08
C 0.38 1.05 0.05
C -0.35 -1.70 -0.01
C -2.27 -3.27 -0.41
H -0.78 -1.43 2.07
H 0.85 0.74 -2.04
H -0.60 -3.61 0.90

### CCc1ccc(OC(C)=O)cc1, C10H12O2

Rotational constants (GHz): 2.747, 0.437, 0.418

24
CCc1ccc(OC(C)=O)cc1
C -0.33 -2.96 1.32
C 1.69 2.71 -2.11
H -0.29 -4.95 2.06
C 0.28 2.81 -1.53
H -1.88 -4.14 2.16
H 0.18 0.37 2.47
H -0.89 0.50 -2.35
C -0.62 -0.68 0.79
C -0.93 -0.66 -0.56
H 0.68 2.41 1.14
C -0.65 0.48 -1.30
H 1.78 1.83 -2.75
H -1.38 -1.53 -1.02
H 1.93 3.59 -2.71
C -0.04 0.41 1.41
O -0.95 -1.78 1.59
C 0.23 1.55 0.66
O 0.49 -3.10 0.45
C -0.07 1.60 -0.70
H 2.43 2.63 -1.32
H -0.62 -3.70 3.29
C -0.81 -4.02 2.27
H 0.20 3.70 -0.91
H -0.45 2.92 -2.33

### CCc1ccc(P(C)C)cc1, C10H15P

Rotational constants (GHz): 2.471, 0.445, 0.435

26
CCc1ccc(P(C)C)cc1
H 4.02 -2.37 -0.77
C -1.00 1.52 -0.06
H 0.90 -3.26 -0.53
H 2.07 -4.07 0.52
H -3.73 1.13 -0.23
H -1.81 3.47 0.20
C -3.43 2.05 0.26
H -4.21 2.80 0.10
C 3.26 -1.60 -0.79
C 1.37 -3.24 0.45
C 0.74 0.56 1.33
C -0.24 1.53 1.11
P 2.28 -1.67 0.76
C -0.76 0.51 -1.00
H 1.32 0.59 2.24
H 0.61 -3.37 1.21
C 0.98 -0.45 0.40
H 2.64 -1.74 -1.68
H -1.34 0.49 -1.91
H -2.17 2.74 -1.35
H -3.36 1.86 1.33
H 3.75 -0.63 -0.86
H -0.40 2.30 1.84
C 0.21 -0.46 -0.77
H 0.38 -1.22 -1.52
C -2.08 2.53 -0.28